**Acidities of CC(Oc1cnc(C(=O)O)c(CP(C)C)c1CO)OC(F)(F)F (computed, gas phase, 298.15 K, from a machine-learned potential, ±0.03 eV)**

ion formed: atom, deprotonation enthalpy (eV)
CC(Oc1cnc(C(=O)[O-])c(CP(C)C)c1CO)OC(F)(F)F: O, 14.327
CC(Oc1cnc(C(=O)O)c(CP(C)C)c1C[O-])OC(F)(F)F: O, 15.093